Conformers of Fc1ccc(/C=C\CS)cc1, calculated (isolated molecules, atoms numbered as in the SMILES, hydrogens last, from a machine-learned potential, ±0.4 kJ/mol)

conformer: shape | ΔE (kJ/mol)
1: C4-C5-C6-C7 -144°; C6-C7-C8-S9 -109°; C7-C8-S9-H18 48° | 0.00
2: C4-C5-C6-C7 39°; C6-C7-C8-S9 -103°; C7-C8-S9-H18 -169° | 0.59
3: C4-C5-C6-C7 -142°; C6-C7-C8-S9 -102°; C7-C8-S9-H18 -52° | 1.13
4: C4-C5-C6-C7 140°; C6-C7-C8-S9 -128°; C7-C8-S9-H18 -66° | 5.28